Calculated conformers of O=CCO[C@@]1(C(F)(F)F)CCCC[C@@H]2[C@H]([N+](=O)[O-])CCC[C@H]21 (isolated molecules, atoms numbered as in the SMILES, hydrogens last, machine-learned potential, ±0.4 kJ/mol):

conformer  shape                                                                                                                                                         relative energy (kJ/mol)
1          O1-C2-C3-O4 177°; C2-C3-O4-C5 -168°; C3-O4-C5-C6 -61°; O4-C5-C6-F7 81°; C14-C15-N16-O17 -36°; C13 on C14 equatorial; N16 on C15 axial; C5 on C22 equatorial   0.0
2          O1-C2-C3-O4 176°; C2-C3-O4-C5 113°; C3-O4-C5-C6 -65°; O4-C5-C6-F7 -165°; C14-C15-N16-O17 134°; C13 on C14 equatorial; N16 on C15 axial; C5 on C22 equatorial  1.7
3          O1-C2-C3-O4 -1°; C2-C3-O4-C5 109°; C3-O4-C5-C6 -67°; O4-C5-C6-F7 61°; C14-C15-N16-O17 143°; C13 on C14 equatorial; N16 on C15 axial; C5 on C22 equatorial     8.7
4          O1-C2-C3-O4 1°; C2-C3-O4-C5 -168°; C3-O4-C5-C6 -66°; O4-C5-C6-F7 78°; C14-C15-N16-O17 -116°                                                                   10.2
5          O1-C2-C3-O4 177°; C2-C3-O4-C5 -170°; C3-O4-C5-C6 -52°; O4-C5-C6-F7 74°; C14-C15-N16-O17 143°; C13 on C14 equatorial; N16 on C15 axial; C5 on C22 equatorial   10.8